Conformers, calculated (gas phase, atoms numbered as in the SMILES, hydrogens last, ±0.1 kcal/mol)

**FC[N@@]1C[C@H]1S**

conformer,shape,ΔE (kcal/mol)
1,F1-C2-N3-C4 -13°; C4-C5-S6-H12 163°,0.00
2,F1-C2-N3-C4 94°; C4-C5-S6-H12 157°,0.71
3,F1-C2-N3-C4 -160°; C4-C5-S6-H12 -34°,1.95

**F[N@@]1C[C@@H]1Oc1ccccc1**

conformer,shape,ΔE (kcal/mol)
1,C3-C4-O5-C6 -154°; C4-O5-C6-C7 13°,0.00
2,C3-C4-O5-C6 78°; C4-O5-C6-C7 8°,2.43